## Calculated enthalpies of isomers (isolated molecules, 298.15 K)

### C7H12O3 (±0.009 eV)

| isomer | enthalpy above the lowest of these (eV) |
| --- | --- |
| CO[C@@H]1C[C@H](O)CCC1=O | 0.000 |
| CO[C@@H]1C[C@@H](O)CCC1=O | 0.063 |

### C6H8O2S (±0.008 eV)

| isomer | enthalpy above the lowest of these (eV) |
| --- | --- |
| O=C(O)/C=C/[C@@H]1C[C@H]1S | 0.000 |
| O=C(O)/C=C\[C@@H]1C[C@H]1S | 0.065 |
| O=C(O)/C=C/[C@@H]1C[C@@H]1S | 0.065 |
| O=C(O)/C=C\[C@@H]1C[C@@H]1S | 0.075 |

### C15H29N3O (±0.04 eV)

| isomer | enthalpy above the lowest of these (eV) |
| --- | --- |
| CN(C1CCNCC1)[C@@H]1NC[C@@H]2CCC[C@H]2C[C@H]1O | 0.000 |
| C=C[C@@H](N[C@H]1CCC[C@@H](COCC)N1)[C@H]1CCCN1 | 0.593 |

### C12H25FN6O (±0.013 eV)

| isomer | enthalpy above the lowest of these (eV) |
| --- | --- |
| NN[C@@]1(N)CN(C(=O)N[C@H]2CCCNC2)CCC[C@H]1F | 0.000 |
| NN[C@@]1(N)CN(C(=O)N[C@@H]2CCCNC2)CCC[C@@H]1F | 0.008 |
| NN[C@@]1(N)CN(C(=O)N[C@H]2CCCNC2)CCC[C@@H]1F | 0.016 |
| NN[C@@]1(N)CN(C(=O)N[C@@H]2CCCNC2)CCC[C@H]1F | 0.114 |